Conformers, calculated (isolated molecules, atoms numbered as in the SMILES, hydrogens last, from a machine-learned potential, ±0.4 kJ/mol)

Oc1c(S)cc2c(c1F)SC[C@H](O)[C@@H]2O

conformer	shape	energy above the lowest (kJ/mol)
1	H16-O1-C2-C3 -180°; C2-C3-S4-H17 1°; C11-C12-O13-H22 -38°; C12-C14-O15-H24 -47°; hydrogen bond O15-H···O13 2.25 Å	0.0
2	H16-O1-C2-C3 179°; C2-C3-S4-H17 -1°; C11-C12-O13-H22 -78°; C12-C14-O15-H24 -171°; hydrogen bond O13-H···O15 2.17 Å	3.1
3	H16-O1-C2-C3 -180°; C2-C3-S4-H17 1°; C11-C12-O13-H22 60°; C12-C14-O15-H24 52°	7.3
4	H16-O1-C2-C3 -180°; C2-C3-S4-H17 0°; C11-C12-O13-H22 160°; C12-C14-O15-H24 45°; hydrogen bond O15-H···O13 2.21 Å	9.3

Oc1c2ccnnc2cn1C(F)(F)F

conformer	shape	energy above the lowest (kJ/mol)
1	H15-O1-C2-C3 -3°; C9-N10-C11-F12 0°	0.0
2	H15-O1-C2-C3 179°; C9-N10-C11-F12 -179°	8.1

Oc1c[nH]cc1/N=N/[C@H]1CC[C@H]2NCNC[C@@H]2C1

conformer	shape	energy above the lowest (kJ/mol)
1	H19-O1-C2-C3 -180°; C5-C6-N7-N8 -180°; N7-N8-C9-C10 122°; hydrogen bond O1-H···N8 1.93 Å	0.0
2	H19-O1-C2-C3 -180°; C5-C6-N7-N8 180°; N7-N8-C9-C10 18°; hydrogen bond O1-H···N8 1.92 Å	14.7
3	H19-O1-C2-C3 180°; C5-C6-N7-N8 0°; N7-N8-C9-C10 124°	19.4
4	H19-O1-C2-C3 180°; C5-C6-N7-N8 -179°; N7-N8-C9-C10 128°; hydrogen bond O1-H···N8 1.93 Å	27.7
5	H19-O1-C2-C3 180°; C5-C6-N7-N8 -180°; N7-N8-C9-C10 120°; hydrogen bond O1-H···N8 1.94 Å	31.9

Oc1c[nH]cc1/N=N/[C@H]1CC[C@@H]2NCNC[C@@H]2C1

conformer	shape	energy above the lowest (kJ/mol)
1	H19-O1-C2-C3 -180°; C5-C6-N7-N8 180°; N7-N8-C9-C10 122°; N8 on C9 equatorial; N13 on C12 equatorial; C16 on C17 axial; C11 on C12 axial; C18 on C17 equatorial; hydrogen bond O1-H···N8 1.93 Å	0.0
2	H19-O1-C2-C3 -180°; C5-C6-N7-N8 179°; N7-N8-C9-C10 -69°; N8 on C9 equatorial; N13 on C12 equatorial; C16 on C17 axial; C11 on C12 axial; C18 on C17 equatorial; hydrogen bond O1-H···N8 1.93 Å	7.7
3	H19-O1-C2-C3 180°; C5-C6-N7-N8 -180°; N7-N8-C9-C10 110°; hydrogen bond O1-H···N8 1.93 Å	14.5
4	H19-O1-C2-C3 180°; C5-C6-N7-N8 0°; N7-N8-C9-C10 122°; N8 on C9 equatorial; N13 on C12 equatorial; C16 on C17 axial; C11 on C12 axial; C18 on C17 equatorial	19.5